Isomers (computed, gas phase, 298.15 K):

C8H15N4O2PS2 (±1.1 kJ/mol):

| isomer | relative enthalpy (kJ/mol) |
| --- | --- |
| CP(C)[C@H]1C[C@H](NS(=O)(=O)c2cnsn2)CN1 | 4.0 |
| CP(C)[C@H]1C[C@@H](NS(=O)(=O)c2cnsn2)CN1 | 0.0 |

C5H8O2 (±1.4 kJ/mol):

| isomer | relative enthalpy (kJ/mol) |
| --- | --- |
| COC=C=CCO | 252.3 |
| C=C(O)C[C@H]1CO1 | 177.9 |
| O/C=C(\O)C1CC1 | 159.5 |
| O=C1CC[C@H]1CO | 106.3 |
| C/C(C=O)=C\CO | 100.7 |
| CC(=O)/C=C(/C)O | 0.0 |

C18H29F2NO3 (±1.4 kJ/mol):

| isomer | relative enthalpy (kJ/mol) |
| --- | --- |
| CC[C@H]1C[C@@H](F)C[C@]2(C(=O)[C@H]3CCO[C@H](OC)CC3)N[C@@H](F)C[C@@H]12 | 42.9 |
| CC[C@H]1C[C@H](F)C[C@]2(C(=O)[C@@H]3CCO[C@@H](OC)CC3)N[C@@H](F)C[C@@H]12 | 27.1 |
| CC[C@H]1C[C@H](F)C[C@@]2(C(=O)[C@@H]3CCO[C@H](OC)CC3)N[C@@H](F)C[C@@H]12 | 4.6 |
| CC[C@H]1C[C@H](F)C[C@@]2(C(=O)[C@H]3CCO[C@@H](OC)CC3)N[C@H](F)C[C@@H]12 | 0.0 |

C3H7OPS (±0.7 kJ/mol):

| isomer | relative enthalpy (kJ/mol) |
| --- | --- |
| C[S@](=O)/C=C\P | 8.7 |
| C[S@](=O)/C=C/P | 0.0 |

C5H6BN3O3S (±2 kJ/mol):

| isomer | relative enthalpy (kJ/mol) |
| --- | --- |
| O/N=C/c1nncc(B(O)O)c1S | 59.2 |
| CNc1nnsc1C#COB(O)O | 0.0 |

C12H15F3N2O2 (±1.2 kJ/mol):

| isomer | relative enthalpy (kJ/mol) |
| --- | --- |
| O[C@H](C[C@@H]1CC[C@H](Oc2ccncn2)C1)C(F)(F)F | 2.7 |
| O[C@H](C[C@H]1CC[C@H](Oc2ccncn2)C1)C(F)(F)F | 1.1 |
| O[C@H](C[C@@H]1CC[C@@H](Oc2ccncn2)C1)C(F)(F)F | 0.8 |
| O[C@H](C[C@H]1CC[C@@H](Oc2ccncn2)C1)C(F)(F)F | 0.0 |